Acidities of O=C(O)CC(C(=O)O)c1ccc(Cl)cc1, computed (isolated molecules, 298.15 K, machine-learned potential, ±0.03 eV)

ion formed: atom | deprotonation enthalpy (eV)
- O=C(O)CC(C(=O)[O-])c1ccc(Cl)cc1: O | 13.851
- O=C(O)C[C-](C(=O)O)c1ccc(Cl)cc1: C | 14.634
- O=C(O)[CH-]C(C(=O)O)c1ccc(Cl)cc1: C | 14.805